## Calculated enthalpies of isomers of C10H18FNO4S (isolated molecules, 298.15 K, ±0.3 kcal/mol)

{"isomer": "C[C@@H]1CS[C@H](F)[C@@](N)(O[C@@H]2COCO2)[C@H]1CO", "enthalpy_above_the_lowest_of_these_kcal_per_mol": 0.1}
{"isomer": "C[C@@H]1CS[C@H](F)[C@@](N)(O[C@H]2COCO2)[C@H]1CO", "enthalpy_above_the_lowest_of_these_kcal_per_mol": 0.0}
{"isomer": "C[C@@H]1CS[C@@H](F)[C@@](N)(O[C@H]2COCO2)[C@@H]1CO", "enthalpy_above_the_lowest_of_these_kcal_per_mol": 2.6}
{"isomer": "C[C@@H]1CS[C@H](F)[C@@](N)(O[C@@H]2COCO2)[C@@H]1CO", "enthalpy_above_the_lowest_of_these_kcal_per_mol": 2.6}